Conformers, computed (gas phase, atoms numbered as in the SMILES, hydrogens last, ±0.1 kcal/mol)

CC[C@H](Br)CC1CC1

| conformer | shape | ΔE (kcal/mol) |
| --- | --- | --- |
| 1 | C1-C2-C3-Br4 -63°; C2-C3-C5-C6 -173°; C3-C5-C6-C7 80° | 0.00 |
| 2 | C1-C2-C3-Br4 68°; C2-C3-C5-C6 -170°; C3-C5-C6-C7 81° | 0.58 |
| 3 | C1-C2-C3-Br4 69°; C2-C3-C5-C6 -60°; C3-C5-C6-C7 -149° | 0.59 |
| 4 | C1-C2-C3-Br4 -64°; C2-C3-C5-C6 -65°; C3-C5-C6-C7 92° | 0.60 |
| 5 | C1-C2-C3-Br4 -170°; C2-C3-C5-C6 -174°; C3-C5-C6-C7 82° | 0.61 |

CC[C@H](Br)C[C@H]1CO1

| conformer | shape | ΔE (kcal/mol) |
| --- | --- | --- |
| 1 | C1-C2-C3-Br4 -175°; C2-C3-C5-C6 54°; C3-C5-C6-C7 -152° | 0.00 |
| 2 | C1-C2-C3-Br4 -66°; C2-C3-C5-C6 53°; C3-C5-C6-C7 -152° | 0.01 |
| 3 | C1-C2-C3-Br4 -64°; C2-C3-C5-C6 -176°; C3-C5-C6-C7 86° | 0.40 |
| 4 | C1-C2-C3-Br4 68°; C2-C3-C5-C6 -58°; C3-C5-C6-C7 -135° | 0.64 |
| 5 | C1-C2-C3-Br4 -67°; C2-C3-C5-C6 58°; C3-C5-C6-C7 98° | 0.97 |

CC[C@H](Br)C[C@@H]1CO1

| conformer | shape | ΔE (kcal/mol) |
| --- | --- | --- |
| 1 | C1-C2-C3-Br4 -63°; C2-C3-C5-C6 -172°; C3-C5-C6-C7 140° | 0.00 |
| 2 | C1-C2-C3-Br4 68°; C2-C3-C5-C6 -169°; C3-C5-C6-C7 139° | 0.51 |
| 3 | C1-C2-C3-Br4 -64°; C2-C3-C5-C6 -175°; C3-C5-C6-C7 -103° | 0.64 |
| 4 | C1-C2-C3-Br4 -169°; C2-C3-C5-C6 -173°; C3-C5-C6-C7 142° | 0.67 |
| 5 | C1-C2-C3-Br4 67°; C2-C3-C5-C6 -62°; C3-C5-C6-C7 151° | 0.74 |

CC[C@H](Br)C[S@](C)=O

| conformer | shape | ΔE (kcal/mol) |
| --- | --- | --- |
| 1 | C1-C2-C3-Br4 -63°; C2-C3-C5-S6 -169°; C3-C5-S6-C7 170° | 0.00 |
| 2 | C1-C2-C3-Br4 67°; C2-C3-C5-S6 -167°; C3-C5-S6-C7 169° | 0.43 |
| 3 | C1-C2-C3-Br4 -67°; C2-C3-C5-S6 -77°; C3-C5-S6-C7 -180° | 0.54 |
| 4 | C1-C2-C3-Br4 68°; C2-C3-C5-S6 -63°; C3-C5-S6-C7 -173° | 0.65 |
| 5 | C1-C2-C3-Br4 -65°; C2-C3-C5-S6 -67°; C3-C5-S6-C7 -79° | 1.94 |

CC[C@H](Br)Cc1ccc(Cl)cc1

| conformer | shape | ΔE (kcal/mol) |
| --- | --- | --- |
| 1 | C1-C2-C3-Br4 -65°; C2-C3-C5-C6 -67°; C3-C5-C6-C7 -73° | 0.00 |
| 2 | C1-C2-C3-Br4 -63°; C2-C3-C5-C6 -173°; C3-C5-C6-C7 -104° | 0.27 |
| 3 | C1-C2-C3-Br4 65°; C2-C3-C5-C6 -62°; C3-C5-C6-C7 109° | 0.40 |
| 4 | C1-C2-C3-Br4 -65°; C2-C3-C5-C6 55°; C3-C5-C6-C7 -90° | 0.64 |
| 5 | C1-C2-C3-Br4 67°; C2-C3-C5-C6 -168°; C3-C5-C6-C7 -100° | 0.80 |

CC[C@H](Br)Cc1ccc([N+](=O)[O-])cc1

| conformer | shape | ΔE (kcal/mol) |
| --- | --- | --- |
| 1 | C1-C2-C3-Br4 -63°; C2-C3-C5-C6 -174°; C3-C5-C6-C7 -104°; C8-C9-N10-O11 179° | 0.00 |
| 2 | C1-C2-C3-Br4 -66°; C2-C3-C5-C6 -66°; C3-C5-C6-C7 -73°; C8-C9-N10-O11 1° | 0.05 |
| 3 | C1-C2-C3-Br4 65°; C2-C3-C5-C6 -62°; C3-C5-C6-C7 -70°; C8-C9-N10-O11 -180° | 0.46 |
| 4 | C1-C2-C3-Br4 67°; C2-C3-C5-C6 -169°; C3-C5-C6-C7 78°; C8-C9-N10-O11 180° | 0.54 |
| 5 | C1-C2-C3-Br4 -170°; C2-C3-C5-C6 -173°; C3-C5-C6-C7 -103°; C8-C9-N10-O11 179° | 0.62 |